Bond lengths and angles, computed (gas phase, atoms numbered as in the SMILES, hydrogens last):

CC(=O)[C@H]1O[C@@H]1c1ccc(C)cc1

bond: length (Å)
C1-C2: 1.502
C2=O3: 1.211
C2-C4: 1.497
C4-O5: 1.428
O5-C6: 1.423
C6-C7: 1.482
C7:C8: 1.391
C8:C9: 1.391
C9:C10: 1.393
C10-C11: 1.502
C10:C12: 1.396
C12:C13: 1.387
C6-C4: 1.478
C13:C7: 1.394

angle: value (degrees)
C1-C2-O3: 123.3
C1-C2-C4: 117.6
O3-C2-C4: 119.1
C2-C4-O5: 117.1
C2-C4-C6: 120.7
O5-C4-C6: 58.6
C4-O5-C6: 62.4
O5-C6-C7: 117.5
O5-C6-C4: 58.9
C7-C6-C4: 121.2
C6-C7-C8: 119.8
C6-C7-C13: 121.0
C8-C7-C13: 119.2
C7-C8-C9: 120.4

CC(=O)C[C@H]1O[C@H]1B(O)O

bond: length (Å)
C1-C2: 1.503
C2=O3: 1.211
C2-C4: 1.519
C4-C5: 1.507
C5-O6: 1.425
O6-C7: 1.459
C7-B8: 1.570
B8-O9: 1.355
B8-O10: 1.359
C7-C5: 1.473

angle: value (degrees)
C1-C2-O3: 122.7
C1-C2-C4: 116.5
O3-C2-C4: 120.7
C2-C4-C5: 109.3
C4-C5-O6: 117.2
C4-C5-C7: 123.3
O6-C5-C7: 60.4
C5-O6-C7: 61.4
O6-C7-B8: 113.6
O6-C7-C5: 58.2
B8-C7-C5: 121.6
C7-B8-O9: 119.4
C7-B8-O10: 119.7
O9-B8-O10: 120.9

CC(=O)C[C@H]1O[C@@H]1B(O)O

bond: length (Å)
C1-C2: 1.503
C2=O3: 1.211
C2-C4: 1.519
C4-C5: 1.505
C5-O6: 1.424
O6-C7: 1.460
C7-B8: 1.569
B8-O9: 1.357
B8-O10: 1.356
C7-C5: 1.473

angle: value (degrees)
C1-C2-O3: 122.8
C1-C2-C4: 116.6
O3-C2-C4: 120.6
C2-C4-C5: 109.3
C4-C5-O6: 115.9
C4-C5-C7: 121.4
O6-C5-C7: 60.5
C5-O6-C7: 61.4
O6-C7-B8: 113.2
O6-C7-C5: 58.1
B8-C7-C5: 119.5
C7-B8-O9: 119.3
C7-B8-O10: 119.5
O9-B8-O10: 121.1

CC(=O)C[C@H]1O[C@H]1C(=O)O

bond: length (Å)
C1-C2: 1.505
C2=O3: 1.211
C2-C4: 1.515
C4-C5: 1.499
C5-O6: 1.425
O6-C7: 1.421
C7-C8: 1.494
C8=O9: 1.202
C8-O10: 1.343
C7-C5: 1.469

angle: value (degrees)
C1-C2-O3: 122.3
C1-C2-C4: 115.9
O3-C2-C4: 121.8
C2-C4-C5: 113.1
C4-C5-O6: 116.6
C4-C5-C7: 122.6
O6-C5-C7: 58.8
C5-O6-C7: 62.1
O6-C7-C8: 116.7
O6-C7-C5: 59.1
C8-C7-C5: 119.8
C7-C8-O9: 126.1
C7-C8-O10: 110.2
O9-C8-O10: 123.7

CC(=O)C[C@H]1O[C@@H]1C(=O)O

bond: length (Å)
C1-C2: 1.503
C2=O3: 1.209
C2-C4: 1.520
C4-C5: 1.495
C5-O6: 1.434
O6-C7: 1.433
C7-C8: 1.501
C8=O9: 1.198
C8-O10: 1.339
C7-C5: 1.466

angle: value (degrees)
C1-C2-O3: 122.7
C1-C2-C4: 116.2
O3-C2-C4: 121.1
C2-C4-C5: 111.9
C4-C5-O6: 115.7
C4-C5-C7: 121.0
O6-C5-C7: 59.2
C5-O6-C7: 61.5
O6-C7-C8: 115.1
O6-C7-C5: 59.3
C8-C7-C5: 119.1
C7-C8-O9: 122.6
C7-C8-O10: 114.1
O9-C8-O10: 123.3

CC(=O)C[C@H]1O[C@H]1C(F)F

bond: length (Å)
C1-C2: 1.504
C2=O3: 1.212
C2-C4: 1.516
C4-C5: 1.502
C5-O6: 1.435
O6-C7: 1.420
C7-C8: 1.500
C8-F9: 1.355
C8-F10: 1.359
C7-C5: 1.460

angle: value (degrees)
C1-C2-O3: 122.1
C1-C2-C4: 116.1
O3-C2-C4: 121.7
C2-C4-C5: 113.2
C4-C5-O6: 117.3
C4-C5-C7: 124.2
O6-C5-C7: 58.7
C5-O6-C7: 61.5
O6-C7-C8: 118.3
O6-C7-C5: 59.8
C8-C7-C5: 124.1
C7-C8-F9: 112.2
C7-C8-F10: 109.1
F9-C8-F10: 107.0